# Bond strengths (calculated, isolated molecules, 298.15 K, some bonds left out, from a machine-learned potential, ±0.6 kcal/mol)

## NCCCc1cccc(N)c1

| bond | radicals formed | bond dissociation enthalpy (kcal/mol) |
| --- | --- | --- |
| C-C | [CH2]CN + [CH2]c1cccc(N)c1 | 78.2 |
| C-C | [CH2]N + [CH2]Cc1cccc(N)c1 | 83.1 |
| C-N | [NH2] + [CH2]CCc1cccc(N)c1 | 86.1 |
| C-H | NCC[CH]c1cccc(N)c1 + [H] | 88.6 |
| N-H | [NH]c1cccc(CCCN)c1 + [H] | 90.5 |
| C-H | N[CH]CCc1cccc(N)c1 + [H] | 92.2 |
| C-H | NC[CH]Cc1cccc(N)c1 + [H] | 99.4 |
| N-H | [NH]CCCc1cccc(N)c1 + [H] | 99.4 |
| C-C | [CH2]CCN + Nc1c[c]ccc1 | 103.2 |
| C-N | NCCCc1c[c]ccc1 + [NH2] | 103.8 |
| C-H | NCCCc1c[c]cc(N)c1 + [H] | 112.2 |
| C-H | NCCCc1[c]c(N)ccc1 + [H] | 113.2 |
| C-H | NCCCc1cc[c]c(N)c1 + [H] | 113.3 |
| C-H | NCCCc1[c]ccc(N)c1 + [H] | 113.4 |

## CC(=O)Oc1ccnc(N(C)C)c1

| bond | radicals formed | bond dissociation enthalpy (kcal/mol) |
| --- | --- | --- |
| C-N | C[N]c1cc(OC(C)=O)ccn1 + [CH3] | 74.5 |
| C-O | C[C]=O + CN(C)c1cc([O])ccn1 | 81.3 |
| C-H | [CH2]N(C)c1cc(OC(C)=O)ccn1 + [H] | 90.7 |
| C-C | [CH3] + CN(C)c1cc(O[C]=O)ccn1 | 94.7 |
| C-N | CC(=O)Oc1c[c]ncc1 + C[N]C | 96.7 |
| C-H | [CH2]C(=O)Oc1ccnc(N(C)C)c1 + [H] | 98.4 |
| C-O | CC([O])=O + CN(C)c1c[c]ccn1 | 99.6 |
| C-H | CC(=O)Oc1c[c]nc(N(C)C)c1 + [H] | 106.9 |
| C-H | CC(=O)Oc1[c]c(N(C)C)ncc1 + [H] | 111.1 |
| C-H | CC(=O)Oc1[c]cnc(N(C)C)c1 + [H] | 115.4 |

## Cc1ccc(C=CC(O)P(C)C)cc1

| bond | radicals formed | bond dissociation enthalpy (kcal/mol) |
| --- | --- | --- |
| C-P | Cc1ccc(C=C[CH]O)cc1 + C[P]C | 49.8 |
| C-H | Cc1ccc(C=C[C](O)P(C)C)cc1 + [H] | 74.3 |
| C-P | C[P]C(O)C=Cc1ccc(C)cc1 + [CH3] | 75.4 |
| C-O | Cc1ccc(C=C[CH]P(C)C)cc1 + [OH] | 77.0 |
| C-H | [CH2]c1ccc(C=CC(O)P(C)C)cc1 + [H] | 88.6 |
| C-C | [CH]=Cc1ccc(C)cc1 + CP(C)[CH]O | 94.5 |
| O-H | Cc1ccc(C=CC([O])P(C)C)cc1 + [H] | 94.9 |
| C-H | [CH2]P(C)C(O)C=Cc1ccc(C)cc1 + [H] | 100.2 |
| C-C | [CH3] + CP(C)C(O)C=Cc1cc[c]cc1 | 103.5 |
| C-H | Cc1ccc([C]=CC(O)P(C)C)cc1 + [H] | 104.0 |
| C-H | Cc1ccc(C=[C]C(O)P(C)C)cc1 + [H] | 109.3 |
| C-H | Cc1[c]cc(C=CC(O)P(C)C)cc1 + [H] | 112.4 |
| C-H | Cc1c[c]c(C=CC(O)P(C)C)cc1 + [H] | 112.7 |
| C-C | Cc1cc[c]cc1 + [CH]=CC(O)P(C)C | 117.3 |

## COC(=O)c1ccc(N[N+](=O)[O-])o1

| bond | radicals formed | bond dissociation enthalpy (kcal/mol) |
| --- | --- | --- |
| N-N | COC(=O)c1ccc([NH])o1 + O=[N+][O-] | 21.1 |
| N-H | COC(=O)c1ccc([N][N+](=O)[O-])o1 + [H] | 82.7 |
| C-O | [CH3] + [O]C(=O)c1ccc(N[N+](=O)[O-])o1 | 89.3 |
| C-H | [CH2]OC(=O)c1ccc(N[N+](=O)[O-])o1 + [H] | 99.4 |
| C-O | C[O] + O=[C]c1ccc(N[N+](=O)[O-])o1 | 99.7 |
| C-N | COC(=O)c1cc[c]o1 + [NH][N+](=O)[O-] | 108.3 |
| C-C | CO[C]=O + O=[N+]([O-])Nc1cc[c]o1 | 112.2 |
| C-H | COC(=O)c1[c]cc(N[N+](=O)[O-])o1 + [H] | 121.0 |
| C-H | COC(=O)c1c[c]c(N[N+](=O)[O-])o1 + [H] | 121.8 |

## c1ccc(CN2CCC(C3CC3)CC2)cc1

| bond | radicals formed | bond dissociation enthalpy (kcal/mol) |
| --- | --- | --- |
| C-N | [CH2]c1ccccc1 + C1CC(C2CC2)CC[N]1 | 69.9 |
| C-H | [CH](c1ccccc1)N1CCC(C2CC2)CC1 + [H] | 84.3 |
| C-H | [CH]1CC(C2CC2)CCN1Cc1ccccc1 + [H] | 92.2 |
| C-C | [c]1ccccc1 + [CH2]N1CCC(C2CC2)CC1 | 95.3 |
| C-H | c1ccc(CN2CC[C](C3CC3)CC2)cc1 + [H] | 97.8 |
| C-C | [CH]1CCN(Cc2ccccc2)CC1 + [CH]1CC1 | 98.7 |
| C-H | [CH]1CN(Cc2ccccc2)CCC1C1CC1 + [H] | 100.6 |
| C-H | c1ccc(CN2CCC([C]3CC3)CC2)cc1 + [H] | 106.6 |
| C-H | [CH]1CC1C1CCN(Cc2ccccc2)CC1 + [H] | 108.8 |
| C-H | [c]1cccc(CN2CCC(C3CC3)CC2)c1 + [H] | 112.5 |
| C-H | [c]1ccccc1CN1CCC(C2CC2)CC1 + [H] | 112.6 |
| C-H | [c]1ccc(CN2CCC(C3CC3)CC2)cc1 + [H] | 112.7 |

## CP(C)c1cccc(CNC2CCC([N+](=O)[O-])CC2(N)CCO)c1

| bond | radicals formed | bond dissociation enthalpy (kcal/mol) |
| --- | --- | --- |
| C-P | [CH3] + C[P]c1cccc(CNC2CCC([N+](=O)[O-])CC2(N)CCO)c1 | 70.0 |
| C-N | [CH2]c1cccc(P(C)C)c1 + [NH]C1CCC([N+](=O)[O-])CC1(N)CCO | 73.4 |
| C-H | CP(C)c1cccc([CH]NC2CCC([N+](=O)[O-])CC2(N)CCO)c1 + [H] | 82.9 |
| C-C | CP(C)c1cccc(CNC2CCC([N+](=O)[O-])C[C]2N)c1 + [CH2]CO | 83.0 |
| C-N | CP(C)c1cccc(CNC2CCC([N+](=O)[O-])C[C]2CCO)c1 + [NH2] | 85.3 |
| C-P | C[P]C + NC1(CCO)CC([N+](=O)[O-])CCC1NCc1c[c]ccc1 | 85.3 |
| C-N | CP(C)c1cccc(C[NH])c1 + NC1(CCO)[CH]CCC([N+](=O)[O-])C1 | 86.8 |
| C-C | [CH2]C1(N)CC([N+](=O)[O-])CCC1NCc1cccc(P(C)C)c1 + [CH2]O | 88.3 |
| C-H | CP(C)c1cccc(CN[C]2CCC([N+](=O)[O-])CC2(N)CCO)c1 + [H] | 89.9 |
| C-H | CP(C)c1cccc(CNC2CCC([N+](=O)[O-])CC2(N)C[CH]O)c1 + [H] | 90.1 |
| N-H | CP(C)c1cccc(C[N]C2CCC([N+](=O)[O-])CC2(N)CCO)c1 + [H] | 95.1 |
| C-H | [CH2]P(C)c1cccc(CNC2CCC([N+](=O)[O-])CC2(N)CCO)c1 + [H] | 96.4 |
| C-H | CP(C)c1cccc(CNC2CC[C]([N+](=O)[O-])CC2(N)CCO)c1 + [H] | 96.5 |
| C-H | CP(C)c1cccc(CNC2CCC([N+](=O)[O-])CC2(N)[CH]CO)c1 + [H] | 97.0 |
| C-C | CP(C)c1c[c]ccc1 + [CH2]NC1CCC([N+](=O)[O-])CC1(N)CCO | 97.3 |
| C-O | [CH2]CC1(N)CC([N+](=O)[O-])CCC1NCc1cccc(P(C)C)c1 + [OH] | 98.1 |
| C-H | CP(C)c1cccc(CNC2[CH]CC([N+](=O)[O-])CC2(N)CCO)c1 + [H] | 98.8 |
| C-H | CP(C)c1cccc(CNC2C[CH]C([N+](=O)[O-])CC2(N)CCO)c1 + [H] | 99.9 |
| C-H | CP(C)c1cccc(CNC2CCC([N+](=O)[O-])[CH]C2(N)CCO)c1 + [H] | 100.9 |
| N-H | CP(C)c1cccc(CNC2CCC([N+](=O)[O-])CC2([NH])CCO)c1 + [H] | 101.2 |
| O-H | CP(C)c1cccc(CNC2CCC([N+](=O)[O-])CC2(N)CC[O])c1 + [H] | 108.5 |
| C-H | CP(C)c1[c]c(CNC2CCC([N+](=O)[O-])CC2(N)CCO)ccc1 + [H] | 110.3 |
| C-H | CP(C)c1[c]ccc(CNC2CCC([N+](=O)[O-])CC2(N)CCO)c1 + [H] | 112.0 |
| C-H | CP(C)c1c[c]cc(CNC2CCC([N+](=O)[O-])CC2(N)CCO)c1 + [H] | 112.4 |
| C-H | CP(C)c1cc[c]c(CNC2CCC([N+](=O)[O-])CC2(N)CCO)c1 + [H] | 112.8 |

## COC(=O)COCN(C)C

| bond | radicals formed | bond dissociation enthalpy (kcal/mol) |
| --- | --- | --- |
| C-O | [CH2]C(=O)OC + CN(C)C[O] | 79.1 |
| C-N | C[N]COCC(=O)OC + [CH3] | 79.6 |
| C-N | [CH2]OCC(=O)OC + C[N]C | 81.9 |
| C-O | [CH3] + CN(C)COCC([O])=O | 83.4 |
| C-O | COC(=O)C[O] + [CH2]N(C)C | 83.5 |
| C-H | COC(=O)[CH]OCN(C)C + [H] | 87.5 |
| C-C | CO[C]=O + [CH2]OCN(C)C | 88.0 |
| C-H | [CH2]N(C)COCC(=O)OC + [H] | 93.5 |
| C-H | COC(=O)CO[CH]N(C)C + [H] | 95.1 |
| C-O | C[O] + CN(C)COC[C]=O | 99.4 |
| C-H | [CH2]OC(=O)COCN(C)C + [H] | 99.5 |